## Calculated isomers (isolated molecules, 298.15 K)

### C16H16N2O2 (±0.3 kcal/mol)

isomer,ΔH relative to the lowest isomer listed (kcal/mol)
C#C[C@]1(C(=O)OC)C[C@@H]1[C@H](C)c1cccc2nc[nH]c12,2.3
C#C[C@]1(C(=O)OC)C[C@H]1[C@@H](C)c1cccc2nc[nH]c12,0.3
C#C[C@]1(C(=O)OC)C[C@@H]1[C@@H](C)c1cccc2nc[nH]c12,0.1
C#C[C@]1(C(=O)OC)C[C@H]1[C@H](C)c1cccc2nc[nH]c12,0.0

### C8H14O2 (±0.2 kcal/mol)

isomer,ΔH relative to the lowest isomer listed (kcal/mol)
CC[C@H]1C[C@H](O)CCC1=O,0.0
CC[C@H]1C[C@@H](O)CCC1=O,0.5

### C11H12O2 (±0.2 kcal/mol)

isomer,ΔH relative to the lowest isomer listed (kcal/mol)
C/C(=C/C(=O)O)c1ccc(C)cc1,2.5
C/C(=C\C(=O)O)c1ccc(C)cc1,0.0

### C11H8N2O2 (±0.7 kcal/mol)

isomer,ΔH relative to the lowest isomer listed (kcal/mol)
O=[N+]([O-])c1ccncc1-c1ccccc1,76.8
O=[N+]([O-])c1cncc(-c2ccccc2)c1,72.7
O=[N+]([O-])c1cc(-c2ccccc2)ccn1,71.8
O=C(O)c1cnc(-c2ccccc2)cn1,0.0
O=[N+]([O-])c1ccc(-c2ccccc2)nc1,70.8
O=[N+]([O-])c1cnccc1-c1ccccc1,76.4
O=[N+]([O-])c1ccnc(-c2ccccc2)c1,71.1
O=[N+]([O-])c1cccc(-c2ccncc2)c1,70.9
O=C(O)c1ncc(-c2ccccc2)cn1,0.8
N#Cc1ccc(-c2cc(CO)on2)cc1,49.0
O=[N+]([O-])c1ccc(-c2ccccc2)cn1,72.3
O=[N+]([O-])c1cccc(-c2ccccc2)n1,70.3

### C5H6N2O3 (±0.5 kcal/mol)

isomer,ΔH relative to the lowest isomer listed (kcal/mol)
C#CCC[C@H](N=O)[N+](=O)[O-],160.3
N#CCC[C@H](N=O)C(=O)O,50.5
C#CCC(=N)OC[N+](=O)[O-],112.2
N#CCOC(=N)CC(=O)O,7.4
N#CCN(C=O)CC(=O)O,0.0
CC(=O)O[C@H](CC#N)N=O,55.0
C#CC[C@H](C[N+](=O)[O-])N=O,157.9
C#CCOC(=N)C[N+](=O)[O-],118.5

### C10H10N2O2 (±0.6 kcal/mol)

isomer,ΔH relative to the lowest isomer listed (kcal/mol)
COc1[nH]cnc1Oc1ccccc1,58.0
NC(=O)/C=C/C=N/Oc1ccccc1,72.0
O=C1NC(=O)[C@H](Cc2ccccc2)N1,0.0
N#CCOC(=N)COc1ccccc1,59.7

### C8H13NO (±0.2 kcal/mol)

isomer,ΔH relative to the lowest isomer listed (kcal/mol)
CC(C)(C)/C=C/[C@H](O)C#N,0.0
CC(C)(C)/C=C\[C@H](O)C#N,5.7

### C8H19N3O2S (±0.2 kcal/mol)

isomer,ΔH relative to the lowest isomer listed (kcal/mol)
C[C@H]1CC[C@@](N(C)C)(S(N)(=O)=O)NC1,2.6
C[C@H]1CC[C@](N(C)C)(S(N)(=O)=O)NC1,0.0